Relaxed molecules, computed positions (Å). Atoms in the order of the SMILES, hydrogens last

N#CC/C=C\OCc1ccccc1

atom	x (Å)	y (Å)	z (Å)
N1	1.967	1.527	-3.585
C2	2.483	1.177	-2.612
C3	3.118	0.735	-1.366
C4	2.432	1.309	-0.159
C5	1.689	0.570	0.663
O6	1.539	-0.768	0.483
C7	0.464	-1.336	1.225
C8	-0.884	-0.843	0.771
C9	-1.914	-0.682	1.694
C10	-3.173	-0.260	1.279
C11	-3.405	0.016	-0.063
C12	-2.375	-0.132	-0.988
C13	-1.121	-0.563	-0.574
H14	3.083	-0.353	-1.334
H15	4.167	1.031	-1.398
H16	2.528	2.364	0.045
H17	1.183	0.997	1.520
H18	0.601	-1.130	2.290
H19	0.559	-2.410	1.073
H20	-1.732	-0.885	2.741
H21	-3.966	-0.138	2.003
H22	-4.379	0.353	-0.388
H23	-2.547	0.090	-2.032
H24	-0.319	-0.669	-1.291

Bonds of each atom but hydrogen, with their lengths:
N1: C2 1.156
C2: N1 1.156, C3 1.467
C3: C2 1.467, C4 1.502, H14 1.089, H15 1.090
C4: C3 1.502, C5 1.332, H16 1.079
C5: C4 1.332, O6 1.358, H17 1.083
O6: C5 1.358, C7 1.424
C7: O6 1.424, C8 1.505, H18 1.093, H19 1.089
C8: C7 1.505, C9 1.392, C13 1.394
C9: C8 1.392, C10 1.391, H20 1.082
C10: C9 1.391, C11 1.390, H21 1.081
C11: C10 1.390, C12 1.392, H22 1.081
C12: C11 1.392, C13 1.389, H23 1.081
C13: C8 1.394, C12 1.389, H24 1.081

Double bond: C4=C5
Triple bond: N1#C2
Aromatic bonds: C8:C9, C8:C13, C9:C10, C10:C11, C11:C12, C12:C13

C#CCC(=O)CC=C

atom	x (Å)	y (Å)	z (Å)
C1	0.920	1.232	-2.304
C2	1.134	1.056	-1.132
C3	1.399	0.811	0.282
C4	1.164	-0.638	0.706
O5	1.968	-1.205	1.406
C6	-0.132	-1.287	0.264
C7	-1.311	-0.601	0.894
C8	-2.197	0.130	0.220
H9	0.740	1.397	-3.337
H10	0.734	1.435	0.884
H11	2.426	1.064	0.537
H12	-0.208	-1.219	-0.821
H13	-0.085	-2.334	0.559
H14	-1.412	-0.713	1.968
H15	-3.024	0.610	0.722
H16	-2.115	0.263	-0.850

Bonds of each atom but hydrogen, with their lengths:
C1: C2 1.204, H9 1.061
C2: C1 1.204, C3 1.459
C3: C2 1.459, C4 1.528, H10 1.093, H11 1.088
C4: C3 1.528, O5 1.207, C6 1.515
O5: C4 1.207
C6: C4 1.515, C7 1.503, H12 1.090, H13 1.089
C7: C6 1.503, C8 1.332, H14 1.085
C8: C7 1.332, H15 1.080, H16 1.081

Double bonds: C4=O5, C7=C8
Triple bond: C1#C2

NC(=O)/C=C/C=C\F

atom	x (Å)	y (Å)	z (Å)
N1	-0.964	2.797	0.637
C2	-1.170	1.464	0.450
O3	-2.275	0.960	0.532
C4	0.056	0.691	0.130
C5	-0.018	-0.626	-0.104
C6	1.132	-1.441	-0.430
C7	1.075	-2.748	-0.683
F8	-0.080	-3.422	-0.654
H9	-0.049	3.200	0.615
H10	-1.750	3.370	0.883
H11	1.006	1.211	0.085
H12	-0.991	-1.099	-0.051
H13	2.109	-0.981	-0.478
H14	1.916	-3.376	-0.930

Bonds of each atom but hydrogen, with their lengths:
N1: C2 1.362, H9 1.000, H10 1.003
C2: N1 1.362, O3 1.217, C4 1.484
O3: C2 1.217
C4: C2 1.484, C5 1.340, H11 1.084
C5: C4 1.340, C6 1.447, H12 1.083
C6: C5 1.447, C7 1.332, H13 1.081
C7: C6 1.332, F8 1.338, H14 1.078
F8: C7 1.338

Double bonds: C2=O3, C4=C5, C6=C7

CS(=O)(=O)/C(Cc1ccc([N+](=O)[O-])cc1)=N/O

atom	x (Å)	y (Å)	z (Å)
C1	-2.595	-1.663	2.753
S2	-0.865	-1.381	2.597
O3	-0.303	-1.160	3.896
O4	-0.302	-2.392	1.750
C5	-0.724	0.158	1.717
C6	0.664	0.595	1.349
C7	0.919	0.486	-0.139
C8	1.040	1.636	-0.916
C9	1.278	1.549	-2.280
C10	1.385	0.291	-2.851
N11	1.627	0.188	-4.295
O12	1.709	-0.931	-4.778
O13	1.734	1.229	-4.927
C14	1.267	-0.872	-2.106
C15	1.034	-0.767	-0.743
N16	-1.818	0.774	1.505
O17	-1.595	1.982	0.851
H18	-2.666	-2.609	3.285
H19	-3.041	-0.859	3.327
H20	-3.034	-1.741	1.764
H21	1.380	-0.015	1.899
H22	0.782	1.629	1.670
H23	0.941	2.607	-0.451
H24	1.378	2.426	-2.899
H25	1.360	-1.830	-2.593
H26	0.932	-1.661	-0.142
H27	-2.483	2.338	0.756

Bonds of each atom but hydrogen, with their lengths:
C1: S2 1.760, H18 1.088, H19 1.084, H20 1.085
S2: C1 1.760, O3 1.433, O4 1.434, C5 1.778
O3: S2 1.433
O4: S2 1.434
C5: S2 1.778, C6 1.501, N16 1.273
C6: C5 1.501, C7 1.514, H21 1.090, H22 1.089
C7: C6 1.514, C8 1.393, C15 1.396
C8: C7 1.393, C9 1.387, H23 1.081
C9: C8 1.387, C10 1.386, H24 1.078
C10: C9 1.386, N11 1.468, C14 1.386
N11: C10 1.468, O12 1.222, O13 1.223
O12: N11 1.222
O13: N11 1.223
C14: C10 1.386, C15 1.387, H25 1.079
C15: C7 1.396, C14 1.387, H26 1.082
N16: C5 1.273, O17 1.392
O17: N16 1.392, H27 0.961

Double bonds: S2=O3, S2=O4, C5=N16, N11=O12
Aromatic bonds: C7:C8, C7:C15, C8:C9, C9:C10, C10:C14, C14:C15

N#CC/C=C(\O)C[N+](=O)[O-]

atom	x (Å)	y (Å)	z (Å)
N1	-1.639	-1.248	-3.689
C2	-0.934	-1.362	-2.779
C3	-0.032	-1.474	-1.631
C4	0.156	-0.151	-0.950
C5	-0.138	0.043	0.337
O6	-0.648	-0.951	1.107
C7	-0.014	1.395	0.967
N8	0.884	1.350	2.169
O9	0.569	0.554	3.052
O10	1.843	2.091	2.205
H11	-0.437	-2.203	-0.932
H12	0.924	-1.857	-1.994
H13	0.521	0.682	-1.532
H14	-0.493	-0.724	2.034
H15	0.414	2.120	0.286
H16	-0.976	1.735	1.350

Bonds of each atom but hydrogen, with their lengths:
N1: C2 1.157
C2: N1 1.157, C3 1.464
C3: C2 1.464, C4 1.500, H11 1.088, H12 1.092
C4: C3 1.500, C5 1.334, H13 1.080
C5: C4 1.334, O6 1.357, C7 1.497
O6: C5 1.357, H14 0.967
C7: C5 1.497, N8 1.501, H15 1.083, H16 1.090
N8: C7 1.501, O9 1.230, O10 1.212
O9: N8 1.230
O10: N8 1.212

Double bonds: C4=C5, N8=O9
Triple bond: N1#C2

Cc1ccc(C[C@@H](O)C#N)cc1

atom	x (Å)	y (Å)	z (Å)
C1	-0.379	3.482	-0.943
C2	-0.210	2.103	-0.372
C3	-1.292	1.415	0.174
C4	-1.130	0.149	0.727
C5	0.122	-0.468	0.744
C6	0.279	-1.863	1.281
C7	0.086	-2.926	0.191
O8	-1.169	-2.839	-0.436
C9	1.185	-2.854	-0.799
N10	2.056	-2.777	-1.555
C11	1.206	0.219	0.196
C12	1.040	1.484	-0.351
H13	-1.371	3.612	-1.369
H14	-0.248	4.239	-0.169
H15	0.356	3.675	-1.722
H16	-2.272	1.875	0.170
H17	-1.982	-0.363	1.155
H18	-0.471	-2.059	2.047
H19	1.264	-1.997	1.727
H20	0.125	-3.916	0.645
H21	-1.273	-1.938	-0.760
H22	2.184	-0.245	0.190
H23	1.893	1.996	-0.775

Bonds of each atom but hydrogen, with their lengths:
C1: C2 1.502, H13 1.087, H14 1.091, H15 1.088
C2: C1 1.502, C3 1.394, C12 1.395
C3: C2 1.394, C4 1.391, H16 1.083
C4: C3 1.391, C5 1.396, H17 1.082
C5: C4 1.396, C6 1.503, C11 1.395
C6: C5 1.503, C7 1.535, H18 1.090, H19 1.090
C7: C6 1.535, O8 1.406, C9 1.481, H20 1.090
O8: C7 1.406, H21 0.963
C9: C7 1.481, N10 1.156
N10: C9 1.156
C11: C5 1.395, C12 1.388, H22 1.083
C12: C2 1.395, C11 1.388, H23 1.081

Triple bond: C9#N10
Aromatic bonds: C2:C3, C2:C12, C3:C4, C4:C5, C5:C11, C11:C12